Calculated proton affinities (isolated molecules, 298.15 K, machine-learned potential, ±0.5 kcal/mol)

O=Cc1c[nH]c2ccccc12:

{"ion_formed": "[OH+]=Cc1c[nH]c2ccccc12", "atom": "O", "proton_affinity_kcal_per_mol": 216.2}

O=C(S)C1CC1:

{"ion_formed": "[OH+]=C(S)C1CC1", "atom": "O", "proton_affinity_kcal_per_mol": 196.9}